# Tautomers (computed, isolated molecules, 298.15 K, ±0.3 to 0.7 kcal/mol)

| tautomer A | tautomer B | ΔH (A to B) (kcal/mol) | ΔG (A to B) (kcal/mol) |
| --- | --- | --- | --- |
| COC(=S)C[SiH3] | COC(S)=C[SiH3] | 13.2 | 12.8 |
| COC(=S)Cc1ccc(C(F)(F)F)cc1 | COC(S)=Cc1ccc(C(F)(F)F)cc1 | 12.2 | 11.9 |
| COC(=S)Cc1ccc(N)cc1 | COC(S)=Cc1ccc(N)cc1 | 12.7 | 12.4 |